# Computed bonds broken and formed (isolated molecules, 298.15 K, bond dissociation enthalpies in kJ/mol, from a machine-learned potential, ±2 kJ/mol)

O=CNNc1nnon1 + F -> Fc1nnon1 + NNC=O; broken C-N in O=CNNc1nnon1 388, F-H in F 570; formed C-F in Fc1nnon1 546, N-H in NNC=O 354; ΔH 958 - 900 = 58 kJ/mol